# Calculated heats of reaction (isolated molecules, 298.15 K, machine-learned potential, ±2 kJ/mol)

reaction	type	reaction enthalpy (kJ/mol)	Gibbs energy of reaction (kJ/mol)
CSC(C)CF + C → CC + CSCCF	exchange of groups with methane	20.9	16.5
CSC(C)CF + C → CCF + CCSC	exchange of groups with methane	17.0	8.3
CSC(C)CF + ClCl → CSC(CF)CCl + Cl	chlorination of a saturated carbon	-113.4	-111.0
CSC(C)CF + OO → CC(CF)S(C)=O + O	oxidation of the sulfur atom with hydrogen peroxide	-216.1	-208.5
CSC(C)CNC(C)=O + O → CC(=O)O + CSC(C)CN	hydrolysis of the C(=O)-N bond	27.7	22.6
CSC(C)CNC(C)=O + ClCl → CC(=O)NCC(C)SCCl + Cl	chlorination of a saturated carbon	-113.8	-110.0
CSC(C)CNC(C)=O + OO → CC(=O)NCC(C)S(C)=O + O	oxidation of the sulfur atom with hydrogen peroxide	-225.1	-217.6
CSC(C)CNC(C)=O + C → CC + CSC(C)CNC=O	exchange of groups with methane	38.6	37.9